Geometry, calculated (gas phase, Å, at the energy minimum):

25
C10H12N2O
H -3.13 2.27 1.87
H 3.60 -3.35 0.09
C 0.21 -0.10 -0.38
H -0.77 1.72 1.41
H 1.48 1.58 0.04
C -2.84 1.94 0.87
H -2.69 2.83 0.26
H 1.29 -3.31 -0.61
C 1.33 -2.24 -0.46
H 4.48 -1.97 0.40
H -1.70 0.23 1.53
H 3.54 0.24 0.21
H -0.51 1.72 -2.03
C 1.43 0.51 -0.09
C 2.59 -0.24 0.00
O -0.87 1.94 -1.17
C -1.06 0.72 -0.45
C -1.55 1.13 0.93
N -4.79 0.53 -0.14
N 3.73 -2.38 -0.14
H -1.83 0.12 -0.94
C 0.18 -1.47 -0.56
C 2.56 -1.63 -0.17
C -3.94 1.17 0.31
H -0.76 -1.96 -0.78

Structure: N#CCC[C@@H](O)c1ccc(N)cc1

23
C10H11NO
H -1.32 -0.90 -0.67
H -1.40 -2.32 2.81
C 2.52 1.80 -1.53
H -2.52 -1.13 2.15
O -1.96 0.67 0.50
H 0.29 -1.68 1.06
C -2.20 -2.80 0.94
H -0.17 -0.31 2.08
C 1.82 2.36 -0.46
H 3.39 2.30 -1.93
N -2.56 -3.56 0.16
C -1.70 -1.80 1.90
C 0.70 1.72 0.05
C 0.26 0.51 -0.50
H 2.62 0.16 -2.91
C 0.96 -0.04 -1.56
C 2.09 0.60 -2.08
H -2.26 1.17 -0.26
H 0.62 -0.97 -2.00
H 2.15 3.30 -0.03
C -0.93 -0.21 0.08
C -0.53 -1.01 1.32
H 0.15 2.16 0.88

Structure: N#CCC[C@@H](O)c1ccccc1